Calculated positions (Å), relaxed molecules. Atoms in the order of the SMILES, hydrogens last

# ClCO/C=C/C1CC1

Cl1: at (-3.633, -0.429, 0.406)
C2: at (-2.339, -0.893, 1.564)
O3: at (-1.380, -1.708, 1.002)
C4: at (-0.445, -1.118, 0.190)
C5: at (-0.404, 0.151, -0.214)
C6: at (0.689, 0.677, -1.065)
C7: at (1.820, 1.452, -0.438)
C8: at (2.070, 0.090, -1.025)
H9: at (-1.915, 0.037, 1.939)
H10: at (-2.825, -1.462, 2.346)
H11: at (0.298, -1.845, -0.101)
H12: at (-1.197, 0.841, 0.045)
H13: at (0.368, 1.049, -2.029)
H14: at (1.819, 1.530, 0.639)
H15: at (2.199, 2.314, -0.965)
H16: at (2.260, -0.718, -0.336)
H17: at (2.615, 0.031, -1.954)

C4=C5 E: O3 and C6 on opposite sides

# CC(=O)C(=S)CN

C1: at (-0.978, 0.494, -2.176)
C2: at (-0.809, -0.243, -0.880)
O3: at (-1.492, -1.203, -0.586)
C4: at (0.245, 0.214, 0.114)
S5: at (1.166, 1.517, -0.163)
C6: at (0.339, -0.641, 1.358)
N7: at (1.318, -0.271, 2.351)
H8: at (-0.042, 0.506, -2.731)
H9: at (-1.756, 0.003, -2.751)
H10: at (-1.243, 1.534, -1.987)
H11: at (0.514, -1.668, 1.032)
H12: at (-0.655, -0.661, 1.810)
H13: at (1.151, 0.677, 2.666)
H14: at (2.242, -0.260, 1.940)

# C=CO[C@@H](O)/C=C/P(C)C

C1: at (2.719, 1.523, 3.179)
C2: at (2.378, 2.227, 2.101)
O3: at (1.572, 1.844, 1.069)
C4: at (1.171, 0.489, 1.039)
O5: at (0.255, 0.185, 2.045)
C6: at (0.649, 0.254, -0.350)
C7: at (-0.443, -0.459, -0.629)
P8: at (-1.017, -0.704, -2.335)
C9: at (-2.758, -0.150, -2.121)
C10: at (-1.305, -2.519, -2.272)
H11: at (2.332, 0.541, 3.392)
H12: at (3.397, 1.976, 3.884)
H13: at (2.738, 3.231, 1.933)
H14: at (2.043, -0.139, 1.240)
H15: at (-0.543, 0.691, 1.872)
H16: at (1.236, 0.698, -1.144)
H17: at (-1.005, -0.912, 0.186)
H18: at (-2.784, 0.929, -1.988)
H19: at (-3.322, -0.396, -3.020)
H20: at (-3.234, -0.630, -1.264)
H21: at (-1.843, -2.827, -3.168)
H22: at (-0.350, -3.043, -2.252)
H23: at (-1.889, -2.806, -1.395)

C4 [C@@H]: H14, O5, C6 clockwise seen from O3
C6=C7 E: C4 and P8 on opposite sides